**Tautomers (calculated, isolated molecules, 298.15 K, machine-learned potential, ±2 kJ/mol)**

tautomer A: tautomer B; ΔH (A to B) (kJ/mol); ΔG (A to B) (kJ/mol); B at equilibrium (%)
CS(=O)C1CN=C1O: CS(=O)C1CNC1=O; -67.3; -69.6; >99
CS(=O)C1=C(O)NC1: CS(=O)C1CNC1=O; -114.0; -113.7; >99
CS(=O)C1NC(O)=C1CCl: CS(=O)C1NC(=O)C1CCl; -116.7; -117.1; >99
CS(=O)C1N=C(O)C1CCl: CS(=O)C1NC(=O)C1CCl; -61.3; -62.8; >99
CS(=O)C1N=C(O)C1OC(F)(F)F: CS(=O)C1NC(=O)C1OC(F)(F)F; -54.7; -55.6; >99
CS(=O)C1NC(O)=C1OC(F)(F)F: CS(=O)C1NC(=O)C1OC(F)(F)F; -122.0; -121.8; >99
CS(=O)C1N=C(O)C1c1ccco1: CS(=O)C1NC(=O)C1c1ccco1; -62.8; -63.9; >99
CS(=O)C1NC(O)=C1c1ccco1: CS(=O)C1NC(=O)C1c1ccco1; -97.3; -98.6; >99
CSC1=C(O)NC1CF: CSC1C(=O)NC1CF; -113.8; -113.0; >99
CSC1C(O)=NC1CF: CSC1C(=O)NC1CF; -63.2; -65.1; >99
CSC1C(O)=NC1CO: CSC1C(=O)NC1CO; -59.4; -60.3; >99
CSC1=C(O)NC1CO: CSC1C(=O)NC1CO; -106.4; -106.1; >99
CSC1NC(O)=C1OC(F)(F)F: CSC1NC(=O)C1OC(F)(F)F; -126.5; -127.2; >99
CSC1N=C(O)C1OC(F)(F)F: CSC1NC(=O)C1OC(F)(F)F; -60.9; -59.9; >99
CSC1NC(=O)C1=C1C=CNC=C1: CSC1NC(=O)C1c1ccncc1; -51.8; -50.9; >99
CSC1NC(O)=C1c1ccncc1: CSC1NC(=O)C1c1ccncc1; -97.9; -98.2; >99
CSC1N=C(O)C1=C1C=CNC=C1: CSC1NC(=O)C1c1ccncc1; -121.8; -120.5; >99
CSC1N=C(O)C1c1ccncc1: CSC1NC(=O)C1c1ccncc1; -64.5; -64.0; >99
C[Si](C)(C)C1CC(O)=N1: C[Si](C)(C)C1CC(=O)N1; -60.6; -61.8; >99
C[Si](C)(C)C1C=C(O)N1: C[Si](C)(C)C1CC(=O)N1; -126.6; -126.8; >99
C[Si](C)(C)C1N=C(O)C1Cc1ccccc1: C[Si](C)(C)C1NC(=O)C1Cc1ccccc1; -62.8; -63.9; >99
C[Si](C)(C)C1NC(O)=C1Cc1ccccc1: C[Si](C)(C)C1NC(=O)C1Cc1ccccc1; -120.5; -120.1; >99
Cc1ccc(C2C=C(O)N2)cc1: Cc1ccc(C2CC(=O)N2)cc1; -133.4; -133.6; >99
Cc1ccc(C2CC(O)=N2)cc1: Cc1ccc(C2CC(=O)N2)cc1; -66.3; -67.2; >99
Cc1ccc(C2N=C(O)C2C2CCC2)cc1: Cc1ccc(C2NC(=O)C2C2CCC2)cc1; -66.2; -68.0; >99
Cc1ccc(C2NC(O)=C2C2CCC2)cc1: Cc1ccc(C2NC(=O)C2C2CCC2)cc1; -129.5; -129.2; >99